Electron affinities of radicals (calculated, gas phase, 298.15 K, ±0.02 eV)

radical	anion	electron affinity (eV)
CSCSCCC[O]	CSCSCCC[O-]	2.375
[CH2]C(=O)COC(C)=S	[CH2-]C(=O)COC(C)=S	2.238
CC(=O)[CH]OC(C)=S	CC(=O)[CH-]OC(C)=S	2.189